## Calculated vibrations of CS[C@@H](O)/C=C/C(=O)C(C)=O, C7H10O3S (gas phase, harmonic)

Vibrational wavenumbers, cm⁻¹: 24, 34, 68, 85, 117, 124, 139, 148, 226, 242, 258, 322, 335, 387, 404, 439, 535, 590, 646, 678, 720, 755, 864, 886, 936, 969, 982, 999, 1024, 1038, 1088, 1145, 1205, 1257, 1285, 1313, 1351, 1357, 1402, 1409, 1466, 1472, 1474, 1491, 1677, 1735, 1769, 3019, 3056, 3058, 3129, 3153, 3155, 3175, 3179, 3236, 3827
Zero-point energy: 4.393 eV
Entropy at 298.15 K (vibrations below 60 cm^-1 counted as 60): 483.4 J/(mol K)
Rotational constants (GHz): 2.000, 0.412, 0.395